Conformers, calculated (gas phase, atoms numbered as in the SMILES, hydrogens last, ±0.1 kcal/mol)

**CC(=O)Nc1c(C(=O)O[C@@H]2CS[C@@H]3C[C@@H]3[C@@H]2O)cnnc1C=O**

conformer	shape	energy above the lowest (kcal/mol)
1	C1-C2-N4-C5 -179°; C2-N4-C5-C6 -39°; C5-C6-C7-O8 155°; C6-C7-O9-C10 -178°; C7-O9-C10-C11 -62°; hydrogen bond N4-H···O23 1.92 Å	0.00
2	C1-C2-N4-C5 178°; C2-N4-C5-C6 36°; C5-C6-C7-O8 43°; C6-C7-O9-C10 -177°; C7-O9-C10-C11 -155°; hydrogen bond N4-H···O23 1.92 Å	1.63
3	C1-C2-N4-C5 -177°; C2-N4-C5-C6 -36°; C5-C6-C7-O8 -44°; C6-C7-O9-C10 -176°; C7-O9-C10-C11 -79°; hydrogen bond N4-H···O23 1.92 Å	2.28
4	C1-C2-N4-C5 180°; C2-N4-C5-C6 -37°; C5-C6-C7-O8 152°; C6-C7-O9-C10 -179°; C7-O9-C10-C11 -73°; hydrogen bond N4-H···O23 1.92 Å	2.38
5	C1-C2-N4-C5 -172°; C2-N4-C5-C6 -36°; C5-C6-C7-O8 -48°; C6-C7-O9-C10 -176°; C7-O9-C10-C11 -107°; hydrogen bond N4-H···O23 1.92 Å	2.51

**CC(=O)Nc1c(C(=O)O[C@@H]2CS[C@@H]3C[C@@H]3[C@H]2O)cnnc1C=O**

conformer	shape	energy above the lowest (kcal/mol)
1	C1-C2-N4-C5 -180°; C2-N4-C5-C6 -37°; C5-C6-C7-O8 -44°; C6-C7-O9-C10 179°; C7-O9-C10-C11 -122°; hydrogen bond N4-H···O23 1.93 Å; hydrogen bond O17-H···O3 1.93 Å	0.00
2	C1-C2-N4-C5 -180°; C2-N4-C5-C6 -37°; C5-C6-C7-O8 -44°; C6-C7-O9-C10 177°; C7-O9-C10-C11 -123°; hydrogen bond N4-H···O23 1.93 Å; hydrogen bond O17-H···O3 1.92 Å	0.71
3	C1-C2-N4-C5 -174°; C2-N4-C5-C6 -38°; C5-C6-C7-O8 -45°; C6-C7-O9-C10 177°; C7-O9-C10-C11 -122°; hydrogen bond N4-H···O23 1.93 Å; hydrogen bond O17-H···O3 1.92 Å	0.98
4	C1-C2-N4-C5 -178°; C2-N4-C5-C6 -39°; C5-C6-C7-O8 151°; C6-C7-O9-C10 -174°; C7-O9-C10-C11 62°; hydrogen bond N4-H···O23 1.91 Å; hydrogen bond O17-H···O3 1.89 Å	1.77
5	C1-C2-N4-C5 177°; C2-N4-C5-C6 35°; C5-C6-C7-O8 48°; C6-C7-O9-C10 174°; C7-O9-C10-C11 -142°; hydrogen bond N4-H···O23 1.91 Å; hydrogen bond O17-H···O8 2.08 Å	3.08

**CC(=O)Nc1c(C(C)=O)cccc1N(C)[C@@H]1COCS1**

conformer	shape	energy above the lowest (kcal/mol)
1	C1-C2-N4-C5 175°; C2-N4-C5-C6 -120°; C5-C6-C7-C8 166°; C12-C13-N14-C15 35°; C13-N14-C16-C17 -168°; hydrogen bond N4-H···O9 1.91 Å	0.00
2	C1-C2-N4-C5 -175°; C2-N4-C5-C6 125°; C5-C6-C7-C8 -166°; C12-C13-N14-C15 132°; C13-N14-C16-C17 -142°; hydrogen bond N4-H···O9 1.90 Å	0.08
3	C1-C2-N4-C5 -179°; C2-N4-C5-C6 -48°; C5-C6-C7-C8 132°; C12-C13-N14-C15 -27°; C13-N14-C16-C17 -85°	1.26
4	C1-C2-N4-C5 -171°; C2-N4-C5-C6 124°; C5-C6-C7-C8 -165°; C12-C13-N14-C15 130°; C13-N14-C16-C17 -140°; hydrogen bond N4-H···O9 1.90 Å	1.32
5	C1-C2-N4-C5 164°; C2-N4-C5-C6 43°; C5-C6-C7-C8 41°; C12-C13-N14-C15 55°; C13-N14-C16-C17 -58°	2.03

**CC(=O)Nc1c([C@@H](C)CF)nc2c(c1S)OCNCC2**

conformer	shape	energy above the lowest (kcal/mol)
1	C1-C2-N4-C5 170°; C2-N4-C5-C6 70°; C5-C6-C7-C8 121°; C6-C7-C9-F10 178°; C13-C14-S15-H31 8°	0.00
2	C1-C2-N4-C5 -11°; C2-N4-C5-C6 -91°; C5-C6-C7-C8 146°; C6-C7-C9-F10 60°; C13-C14-S15-H31 -1°	0.33
3	C1-C2-N4-C5 -175°; C2-N4-C5-C6 -67°; C5-C6-C7-C8 119°; C6-C7-C9-F10 174°; C13-C14-S15-H31 -2°	0.71
4	C1-C2-N4-C5 -8°; C2-N4-C5-C6 -97°; C5-C6-C7-C8 90°; C6-C7-C9-F10 171°; C13-C14-S15-H31 4°	1.96
5	C1-C2-N4-C5 -173°; C2-N4-C5-C6 -68°; C5-C6-C7-C8 118°; C6-C7-C9-F10 174°; C13-C14-S15-H31 -6°	2.82

**CC(=O)Nc1c([C@@H](CN)Sc2ccc(N)cc2)c[nH]c1CO**

conformer	shape	energy above the lowest (kcal/mol)
1	C1-C2-N4-C5 171°; C2-N4-C5-C6 -125°; C5-C6-C7-C8 -64°; C6-C7-C8-N9 70°; C7-C8-N9-H30 72°; hydrogen bond N4-H···N9 1.97 Å; hydrogen bond O22-H···O3 1.91 Å	0.00
2	C1-C2-N4-C5 -175°; C2-N4-C5-C6 130°; C5-C6-C7-C8 76°; C6-C7-C8-N9 -77°; C7-C8-N9-H30 158°; hydrogen bond N4-H···N9 2.04 Å; hydrogen bond O22-H···O3 1.93 Å	3.89
3	C1-C2-N4-C5 167°; C2-N4-C5-C6 -123°; C5-C6-C7-C8 -64°; C6-C7-C8-N9 70°; C7-C8-N9-H30 -171°; hydrogen bond N4-H···N9 1.99 Å	4.18
4	C1-C2-N4-C5 167°; C2-N4-C5-C6 -123°; C5-C6-C7-C8 -70°; C6-C7-C8-N9 -62°; C7-C8-N9-H30 -66°; hydrogen bond O22-H···O3 1.96 Å	6.11
5	C1-C2-N4-C5 -7°; C2-N4-C5-C6 -108°; C5-C6-C7-C8 168°; C6-C7-C8-N9 -172°; C7-C8-N9-H30 -60°	9.14

**CC(=O)Nc1c(C(F)F)cccc1[C@@H](C)c1cnsn1**

conformer	shape	energy above the lowest (kcal/mol)
1	C1-C2-N4-C5 -177°; C2-N4-C5-C6 54°; C5-C6-C7-F8 50°; C12-C13-C14-C15 -28°; C13-C14-C16-C17 -93°; hydrogen bond N4-H···N20 2.07 Å	0.00
2	C1-C2-N4-C5 178°; C2-N4-C5-C6 118°; C5-C6-C7-F8 -176°; C12-C13-C14-C15 -3°; C13-C14-C16-C17 -43°	0.69
3	C1-C2-N4-C5 -179°; C2-N4-C5-C6 -56°; C5-C6-C7-F8 -50°; C12-C13-C14-C15 122°; C13-C14-C16-C17 101°; hydrogen bond N4-H···N20 1.99 Å	0.84
4	C1-C2-N4-C5 15°; C2-N4-C5-C6 -95°; C5-C6-C7-F8 -153°; C12-C13-C14-C15 -27°; C13-C14-C16-C17 124°	3.28
5	C1-C2-N4-C5 -179°; C2-N4-C5-C6 59°; C5-C6-C7-F8 170°; C12-C13-C14-C15 -11°; C13-C14-C16-C17 149°	3.36